**Bond dissociation enthalpies of C=CCCC(Br)N=O (calculated, isolated molecules, 298.15 K, from a machine-learned potential, ±1.9 kJ/mol)**

| bond | radicals formed | bond dissociation enthalpy (kJ/mol) |
| --- | --- | --- |
| C-C | [CH]=C (vinyl radical) + [CH2]CC(Br)N=O | 422.8 |
| C-C | [CH2]C=C (allyl radical) + [CH2]C(Br)N=O | 307.5 |
| C-C | [CH2]CC=C + O=N[CH]Br | 260.2 |
| C-Br | C=CCC[CH]N=O + [Br] (bromine atom) | 166.5 |
| C-N | C=CCC[CH]Br + [N]=O | 155.9 |
| C-H | [CH]=CCCC(Br)N=O + [H] (hydrogen atom) | 467.7 |
| C-H | C=[C]CCC(Br)N=O + [H] (hydrogen atom) | 452.1 |
| C-H | C=C[CH]CC(Br)N=O + [H] (hydrogen atom) | 359.3 |
| C-H | C=CC[CH]C(Br)N=O + [H] (hydrogen atom) | 406.6 |
| C-H | C=CCC[C](Br)N=O + [H] (hydrogen atom) | 301.2 |